## Interaction energies of C1CNOC1 and Fc1ccccc1, C···C (calculated, gas phase, molecules kept rigid in the shapes that they have in contact, zero with the same shapes far apart, from a machine-learned potential, ±0.4 kJ/mol)

| distance (Å) | energy (kJ/mol) |
| --- | --- |
| 3.30 | -9 |
| 3.50 | -18 |
| 3.70 | -20 |
| 3.90 | -18 |
| 4.10 | -16 |
| 4.40 | -13 |
| 4.70 | -9 |
| 5.20 | -6 |
| 5.70 | -4 |
| 6.70 | -2 |
| 7.70 | -1 |
| 9.70 | 0 |